Reaction energies (calculated, gas phase, 298.15 K, ±0.7 kcal/mol)

reaction	heat of reaction (kcal/mol)	Gibbs energy of reaction (kcal/mol)
CC(=O)NCC=CC(=O)CS + Cl (hydrogen chloride) → CC(=O)NCC(Cl)CC(=O)CS	-15.4	-4.9
CC(=O)OCC(=O)C=CCBr + BrBr (bromine) → CC(=O)OCC(=O)C(Br)C(Br)CBr	-23.3	-10.9